## Reaction thermochemistry, calculated (gas phase, 298.15 K, ±3 kJ/mol)

reaction	ΔH (kJ/mol)	Gibbs energy of reaction (kJ/mol)	log10 K
C#Cc1ccc2nc(C(=O)O)[nH]c2c1 + C (methane) ⇌ C#C (acetylene) + Cc1ccc2nc(C(=O)O)[nH]c2c1	31.8	29.3	-5.1
C#Cc1ccc2nc(C(=O)O)[nH]c2c1 + ClCl (chlorine) ⇌ C#Cc1cc2[nH]c(C(=O)O)nc2cc1Cl + Cl (hydrogen chloride)	-113.0	-110.8	19.4
Nc1cnc(O)nc1 + ClCl (chlorine) ⇌ Nc1cnc(O)nc1Cl + Cl (hydrogen chloride)	-134.2	-130.9	22.9
Nc1cnc(O)nc1 + O[N+](=O)[O-] (nitric acid) ⇌ Nc1cnc(O)nc1[N+](=O)[O-] + O (water)	-120.8	-113.3	19.9
CS(=O)C1CCC([SiH3])C1=O + ClCl (chlorine) ⇌ CS(=O)C1CC(Cl)C([SiH3])C1=O + Cl (hydrogen chloride)	-125.3	-124.0	21.7
CS(=O)C1CCC([SiH3])C1=O + CN (methylamine) ⇌ CN=C1C([SiH3])CCC1S(C)=O + O (water)	-7.3	-1.3	0.2
N#Cc1cscc1-c1ccccc1 + ClCl (chlorine) ⇌ N#Cc1cscc1-c1ccccc1Cl + Cl (hydrogen chloride)	-115.8	-113.3	19.9
N#Cc1cscc1-c1ccccc1 + C (methane) ⇌ C#N (hydrogen cyanide) + Cc1cscc1-c1ccccc1	37.7	34.9	-6.1
OCC(Cc1cccs1)C1CCC1 + C (methane) ⇌ CC(CO)C1CCC1 + Cc1cccs1 (2-methylthiophene)	16.6	2.8	-0.5
OCC(Cc1cccs1)C1CCC1 ⇌ O=CC(Cc1cccs1)C1CCC1 + [H][H] (hydrogen)	75.3	37.5	-6.6
OC(Cl)c1ccncc1 + ClCl (chlorine) ⇌ OC(Cl)c1ccnc(Cl)c1 + Cl (hydrogen chloride)	-127.4	-124.9	21.9
OC(Cl)c1ccncc1 + ClCl (chlorine) ⇌ OC(Cl)c1ccncc1Cl + Cl (hydrogen chloride)	-118.3	-115.3	20.2